## Acidities of OC(Cc1ccncc1)c1ccco1, computed (isolated molecules, 298.15 K, ±0.6 kcal/mol)

ion formed: atom | deprotonation enthalpy (kcal/mol)
[O-]C(Cc1ccncc1)c1ccco1: O | 358.5